## Deprotonation enthalpies (computed, gas phase, 298.15 K, ±0.5 kcal/mol)

### COc1c[nH]cn1

ion formed: atom, deprotonation enthalpy (kcal/mol)
COc1c[n-]cn1: N, 348.9

### COc1nc(Br)c[nH]1

COc1nc(Br)c[n-]1: N, 339.5

### COc1nc(C(F)(F)F)c[nH]1

COc1nc(C(F)(F)F)c[n-]1: N, 335.8

### COc1nc(C)c[nH]1

COc1nc(C)c[n-]1: N, 350.5